# Computed enthalpies of isomers (gas phase, 298.15 K)

## C15H19FO (±0.012 eV)

isomer: ΔH relative to the lowest isomer listed (eV)
C=C[C@@H](OC/C=C\c1ccc(F)cc1)C(C)C: 0.034
C=C[C@@H](OC/C=C/c1ccc(F)cc1)C(C)C: 0.000

## C7H16OSSi (±0.009 eV)

C=C[C@@H]([S@](C)=O)[Si](C)(C)C: 0.010
C=C[C@@H]([S@@](C)=O)[Si](C)(C)C: 0.000

## C17H28N3O3P (±0.04 eV)

CP(C)c1cccc(CN[C@@H]2CC[C@@H]([N+](=O)[O-])C[C@]2(N)CCO)c1: 1.326
COC(=O)n1ccc2c1[C@@](CN1CC[C@H](OC)C1)(P(C)C)NCC2: 0.081
C=COC[P@@](C)[C@@H]1CN[C@@H](C(=O)O[C@H]2CC[C@@H](CN)CC2)[C@H]1C#N: 0.000

## C3H9BO4 (±0.016 eV)

COCOCB(O)O: 1.323
COCCOB(O)O: 0.000

## C16H20O (±0.012 eV)

C=C[C@@H](OC/C=C\Cc1ccccc1)C1CC1: 0.085
C=C[C@@H](OC/C=C/Cc1ccccc1)C1CC1: 0.000

## C11H13NO (±0.01 eV)

C=CC/C(=N/C)Oc1ccccc1: 0.019
C=CC/C(=N\C)Oc1ccccc1: 0.000

## C13H9FN4O2S (±0.04 eV)

O=C(c1cccnc1)c1nc[nH]c1COc1cnsc1F: 0.092
Cc1cc(C(=O)c2cocn2)c(F)cc1Cc1nnsn1: 0.000

## C8H7NO2S (±0.01 eV)

O=C/C=N\C(=O)Cc1cccs1: 0.041
O=C/C=N/C(=O)Cc1cccs1: 0.000